# Conformers (computed, isolated molecules, atoms numbered as in the SMILES, hydrogens last, from a machine-learned potential, ±0.4 kJ/mol)

## CC(=O)CC(=C=O)N(C)C

| conformer | shape | relative energy (kJ/mol) |
| --- | --- | --- |
| 1 | C1-C2-C4-C5 47°; C2-C4-C5-C6 -127°; C4-C5-N8-C9 -159° | 0.0 |
| 2 | C1-C2-C4-C5 -162°; C2-C4-C5-C6 -110°; C4-C5-N8-C9 -119° | 3.1 |
| 3 | C1-C2-C4-C5 -55°; C2-C4-C5-C6 103°; C4-C5-N8-C9 78° | 6.4 |
| 4 | C1-C2-C4-C5 -65°; C2-C4-C5-C6 107°; C4-C5-N8-C9 -145° | 6.5 |

## CC(=O)CC(=C=O)c1ccc(F)cc1

| conformer | shape | relative energy (kJ/mol) |
| --- | --- | --- |
| 1 | C1-C2-C4-C5 44°; C2-C4-C5-C6 -117°; C4-C5-C8-C9 5° | 0.0 |
| 2 | C1-C2-C4-C5 -166°; C2-C4-C5-C6 -105°; C4-C5-C8-C9 175° | 6.8 |
| 3 | C1-C2-C4-C5 -164°; C2-C4-C5-C6 -107°; C4-C5-C8-C9 178° | 6.8 |

## CC(=O)CC(=C=O)c1ccc([N+](=O)[O-])cc1

| conformer | shape | relative energy (kJ/mol) |
| --- | --- | --- |
| 1 | C1-C2-C4-C5 -45°; C2-C4-C5-C6 116°; C4-C5-C8-C9 -4°; C10-C11-N12-O13 0° | 0.0 |
| 2 | C1-C2-C4-C5 -167°; C2-C4-C5-C6 -106°; C4-C5-C8-C9 179°; C10-C11-N12-O13 -180° | 4.1 |

## CC(=O)CC(F)=C=O

| conformer | shape | relative energy (kJ/mol) |
| --- | --- | --- |
| 1 | C1-C2-C4-C5 -34°; C2-C4-C5-F6 -61° | 0.0 |
| 2 | C1-C2-C4-C5 -47°; C2-C4-C5-F6 76° | 2.8 |
| 3 | C1-C2-C4-C5 164°; C2-C4-C5-F6 -69° | 3.1 |

## CC(=O)CCC(=C=O)C(C)C

| conformer | shape | relative energy (kJ/mol) |
| --- | --- | --- |
| 1 | C1-C2-C4-C5 -167°; C2-C4-C5-C6 72°; C4-C5-C6-C7 -96°; C5-C6-C9-C10 -163° | 0.0 |
| 2 | C1-C2-C4-C5 -175°; C2-C4-C5-C6 -178°; C4-C5-C6-C7 -5°; C5-C6-C9-C10 -174° | 0.1 |
| 3 | C1-C2-C4-C5 -160°; C2-C4-C5-C6 82°; C4-C5-C6-C7 112°; C5-C6-C9-C10 172° | 0.7 |
| 4 | C1-C2-C4-C5 -162°; C2-C4-C5-C6 65°; C4-C5-C6-C7 57°; C5-C6-C9-C10 169° | 1.5 |
| 5 | C1-C2-C4-C5 -178°; C2-C4-C5-C6 -179°; C4-C5-C6-C7 3°; C5-C6-C9-C10 66° | 2.4 |

## CC(=O)CCC(=C=O)[C@H]1CO1

| conformer | shape | relative energy (kJ/mol) |
| --- | --- | --- |
| 1 | C1-C2-C4-C5 -154°; C2-C4-C5-C6 64°; C4-C5-C6-C7 -110°; C5-C6-C9-C10 -148° | 0.0 |
| 2 | C1-C2-C4-C5 -176°; C2-C4-C5-C6 -175°; C4-C5-C6-C7 -113°; C5-C6-C9-C10 -151° | 5.8 |
| 3 | C1-C2-C4-C5 -167°; C2-C4-C5-C6 64°; C4-C5-C6-C7 69°; C5-C6-C9-C10 -154° | 9.6 |
| 4 | C1-C2-C4-C5 164°; C2-C4-C5-C6 -67°; C4-C5-C6-C7 -76°; C5-C6-C9-C10 107° | 12.8 |